**Bonds broken and formed, calculated (gas phase, 298.15 K, bond dissociation enthalpies in kJ/mol, machine-learned potential, ±2 kJ/mol)**

O=CCOC(=O)C(O)C1CC1 + C (methane) -> CC(=O)C(O)C1CC1 + O=CCO
Broken: C-O in O=CCOC(=O)C(O)C1CC1 425.3, C-H in C (methane) 438.0
Formed: C-C in CC(=O)C(O)C1CC1 367.6, O-H in O=CCO 454.2
ΔH = 863.3 - 821.8 = 41.5 kJ/mol